# Calculated heats of reaction (isolated molecules, 298.15 K, ±3 kJ/mol)

reaction: type, ΔH (kJ/mol)
- CC1CCC(C2CC=CCC2)C(Cl)C1 -> C=CC1CCC(C)CC1Cl + C=CC=C: reverse of the Diels-Alder reaction with 1,3-butadiene, 162.1
- CC1CCC(C(C)Cl)C(Cl)C1 -> C=CC1CCC(C)CC1Cl + Cl: reverse of the addition of hydrogen chloride to the C=C bond, 73.2
- C=CC1CCC(C)C(Cl)C1Cl + Cl -> C=CC1CCC(C)CC1Cl + ClCl: reverse of the chlorination of a saturated carbon, 126.8
- CC1CCC(C(Br)CBr)C(Cl)C1 -> C=CC1CCC(C)CC1Cl + BrBr: reverse of the addition of bromine to the C=C bond, 127.4
- O=CC1CCC(C(Br)CBr)CC1C(F)(F)F -> C=CC1CCC(C=O)C(C(F)(F)F)C1 + BrBr: reverse of the addition of bromine to the C=C bond, 113.6
- CCC1CCC(C=O)C(C(F)(F)F)C1 -> C=CC1CCC(C=O)C(C(F)(F)F)C1 + [H][H]: reverse of the hydrogenation of the C=C bond, 126.4
- O=CC1CCC(CCO)CC1C(F)(F)F -> C=CC1CCC(C=O)C(C(F)(F)F)C1 + O: reverse of the addition of water to the C=C bond, 36.3
- CC(Cl)C1CCC(C=O)C(C(F)(F)F)C1 -> C=CC1CCC(C=O)C(C(F)(F)F)C1 + Cl: reverse of the addition of hydrogen chloride to the C=C bond, 71.9
- COC1CC(C(C)Br)CCC1F -> C=CC1CCC(F)C(OC)C1 + Br: reverse of the addition of hydrogen bromide to the C=C bond, 81.4
- COC1CC(C(Br)CBr)CCC1F -> C=CC1CCC(F)C(OC)C1 + BrBr: reverse of the addition of bromine to the C=C bond, 118.1
- C=CC1CCC(F)C(Cl)(OC)C1 + Cl -> C=CC1CCC(F)C(OC)C1 + ClCl: reverse of the chlorination of a saturated carbon, 137.6
- COC1CC(CCBr)CCC1F -> C=CC1CCC(F)C(OC)C1 + Br: reverse of the addition of hydrogen bromide to the C=C bond, 71.4